Relaxed molecules, calculated positions (bohr). Atoms in no particular order

31
C16H13NS
H -8.796 0.440 8.491
H 0.543 2.147 5.675
C 3.699 -2.386 -9.549
H 2.726 -3.597 -10.880
H 4.865 3.817 -2.075
C 2.749 0.488 -3.122
C -7.162 -0.775 8.802
N 5.964 -1.543 -10.269
H -7.438 -2.329 3.914
C 7.172 -0.046 -8.632
C 0.150 0.745 0.806
C 2.564 -1.787 -7.260
C -1.693 0.315 2.824
C 1.938 2.620 0.636
H 0.704 -2.513 -6.828
H -7.838 -2.719 8.864
S 0.309 -1.215 -1.792
C -2.978 0.844 7.182
H -6.368 -0.310 10.640
C -5.695 -1.334 4.308
H 2.141 4.089 2.036
H 7.333 1.825 -5.050
C -1.222 1.201 5.266
C 3.409 2.473 -1.589
H 9.013 0.623 -9.220
C -3.959 -0.968 2.378
H -4.379 -1.658 0.498
C 3.837 -0.224 -5.559
C 6.218 0.650 -6.294
H -2.568 1.547 9.059
C -5.242 -0.424 6.741

Bonds of each atom but hydrogen, with their lengths:
C3: H4 2.046, N8 2.522, C12 2.624
C6: S17 3.259, C24 2.593, C28 2.762
C7: H1 2.060, H16 2.059, H19 2.055, C31 2.839
N8: C3 2.522, C10 2.526
C10: N8 2.526, H25 2.045, C29 2.619
C11: C13 2.767, C14 2.596, S17 3.258
C12: C3 2.624, H15 2.043, C28 2.638
C13: C11 2.767, C23 2.640, C26 2.642
C14: C11 2.596, H21 2.039, C24 2.671
S17: C6 3.259, C11 3.258
C18: C23 2.623, H30 2.046, C31 2.632
C20: H9 2.045, C26 2.622, C31 2.637
C23: H2 2.044, C13 2.640, C18 2.623
C24: H5 2.040, C6 2.593, C14 2.671
C26: C13 2.642, C20 2.622, H27 2.046
C28: C6 2.762, C12 2.638, C29 2.641
C29: C10 2.619, H22 2.042, C28 2.641
C31: C7 2.839, C18 2.632, C20 2.637

Aromatic bonds: C3:N8, C3:C12, C6:S17, C6:C24, N8:C10, C10:C29, C11:C14, C11:S17, C12:C28, C13:C23, C13:C26, C14:C24, C18:C23, C18:C31, C20:C26, C20:C31, C28:C29

SMILES: Cc1ccc(-c2ccc(-c3ccncc3)s2)cc1

Atoms in the order of the SMILES: C7, C31, C20, C26, C13, C11, C14, C24, C6, C28, C29, C10, N8, C3, C12, S17, C23, C18

---

21
C6H12O2S
H 2.515 1.625 -4.526
C -2.234 4.173 -0.790
H 2.683 4.321 -2.566
C -0.683 2.076 -2.011
C 1.411 3.139 -3.678
H -1.042 5.342 0.421
H 1.295 -6.917 5.024
H -0.741 -6.998 2.335
H -1.921 0.892 -3.166
H -2.588 -2.495 0.089
S -0.294 -2.870 4.095
H -3.762 3.413 0.361
O 1.327 -2.031 -0.769
H -3.055 5.393 -2.231
H 2.414 -5.775 2.039
C 0.439 0.427 0.006
O 1.926 -1.474 5.064
C -0.787 -1.885 0.864
H 1.704 1.324 1.354
C 0.783 -5.979 3.272
H 0.622 4.299 -5.185

Bonds of each atom but hydrogen, with their lengths:
C2: C4 2.880, H6 2.063, H12 2.058, H14 2.059
C4: C2 2.880, C5 2.880, H9 2.066, C16 2.837
C5: H1 2.057, H3 2.062, C4 2.880, H21 2.059
S11: O17 2.796, C18 3.414, C20 3.392
O13: C16 2.726, C18 2.675
C16: C4 2.837, O13 2.726, C18 2.754, H19 2.055
O17: S11 2.796
C18: H10 2.053, S11 3.414, O13 2.675, C16 2.754
C20: H7 2.052, H8 2.059, S11 3.392, H15 2.055

Double bond: S11=O17

SMILES: CC(C)[C@@H]1O[C@H]1[S@@](C)=O

Atoms in the order of the SMILES: C2, C4, C5, C16, O13, C18, S11, C20, O17